# Reaction energies, calculated (gas phase, 298.15 K, ±3 kJ/mol)

| reaction | ΔH (kJ/mol) | Gibbs energy of reaction (kJ/mol) |
| --- | --- | --- |
| CC1CC(C(C)C)C(=O)O1 + ClCl (chlorine) -> CC1CC(C(C)CCl)C(=O)O1 + Cl (hydrogen chloride) | -121.2 | -118.2 |
| CC1CC(C(C)C)C(=O)O1 + ClCl (chlorine) -> CC1CC(Cl)(C(C)C)C(=O)O1 + Cl (hydrogen chloride) | -122.0 | -117.7 |
| CC1CC(C(C)C)C(=O)O1 + C (methane) -> CC (ethane) + CCC1CC(C)OC1=O | 16.7 | 11.9 |
| CC1CC(C(C)C)C(=O)O1 + C (methane) -> CC1CC(C)C(=O)O1 + CCC (propane) | 17.2 | 9.2 |
| CS(=O)(=O)c1cc(C2CC2)[nH]n1 + ClCl (chlorine) -> O=S(=O)(CCl)c1cc(C2CC2)[nH]n1 + Cl (hydrogen chloride) | -97.5 | -94.8 |
| CS(=O)(=O)c1cc(C2CC2)[nH]n1 + [H][H] (hydrogen) -> CCCc1cc(S(C)(=O)=O)n[nH]1 | -151.8 | -118.8 |
| CS(=O)(=O)c1cc(C2CC2)[nH]n1 + [H][H] (hydrogen) -> CC(C)c1cc(S(C)(=O)=O)n[nH]1 | -156.2 | -122.5 |
| CS(=O)(=O)c1cc(C2CC2)[nH]n1 + O[N+](=O)[O-] (nitric acid) -> CS(=O)(=O)c1n[nH]c(C2CC2)c1[N+](=O)[O-] + O (water) | -93.7 | -85.8 |
| CS(=O)(=O)c1cc(C2CC2)[nH]n1 + ClCl (chlorine) -> CS(=O)(=O)c1cc(C2(Cl)CC2)[nH]n1 + Cl (hydrogen chloride) | -118.4 | -114.3 |
| CS(=O)(=O)c1cc(C2CC2)[nH]n1 + ClCl (chlorine) -> CS(=O)(=O)c1n[nH]c(C2CC2)c1Cl + Cl (hydrogen chloride) | -99.2 | -97.1 |
| Oc1cccc(F)n1 + O[N+](=O)[O-] (nitric acid) -> O=[N+]([O-])c1ccc(F)nc1O + O (water) | -115.4 | -107.9 |
| Oc1cccc(F)n1 + ClCl (chlorine) -> Oc1nc(F)ccc1Cl + Cl (hydrogen chloride) | -107.9 | -105.9 |
| Oc1cccc(F)n1 + O[N+](=O)[O-] (nitric acid) -> O=[N+]([O-])c1ccc(O)nc1F + O (water) | -94.4 | -89.0 |
| Oc1cccc(F)n1 + ClCl (chlorine) -> Oc1cc(Cl)cc(F)n1 + Cl (hydrogen chloride) | -118.6 | -116.7 |
| C#CC=CC#CC + O (water) -> C#CC(O)CC#CC | -15.7 | 31.4 |
| C#CC=CC#CC + C=CC=C (1,3-butadiene) -> C#CC1CC=CCC1C#CC | -144.2 | -82.9 |
| C#CC=CC#CC + [H][H] (hydrogen) -> C=CC=CC#CC | -179.8 | -141.8 |
| C#CC=CC#CC + Br (hydrogen bromide) -> C#CC(Br)CC#CC | -37.0 | 7.5 |
| C#CC=CC#CC + O (water) -> C#CCC(O)C#CC | -17.1 | 29.7 |
| C#CC=CC#CC + Cl (hydrogen chloride) -> C#CCC(Cl)C#CC | -29.4 | 14.7 |
| C#CC=CC#CC + Br (hydrogen bromide) -> C#CCC(Br)C#CC | -39.5 | 4.7 |
| C#CC=CC#CC + ClCl (chlorine) -> C#CC=CC#CCCl + Cl (hydrogen chloride) | -98.9 | -95.0 |